Calculated positions (Å), relaxed molecules. Atoms in no particular order

atom  x (Å)   y (Å)   z (Å)
C1    -0.431  0.655   -1.466
C2    -3.615  0.018   1.356
C3    -3.559  -0.726  0.185
H4    -0.845  1.926   0.895
C5    1.996   1.191   -1.017
H6    -0.422  1.696   -1.793
H7    -2.677  1.555   2.513
C8    0.923   0.310   -0.893
H9    -4.413  -0.147  2.069
H10   2.533   -2.184  0.781
C11   -1.556  0.438   -0.486
C12   -2.533  -0.517  -0.734
C13   3.249   0.871   -0.509
O14   5.637   0.104   0.509
H15   -5.130  -1.729  0.581
C16   1.122   -0.908  -0.240
H17   1.852   2.141   -1.516
O18   4.839   -1.771  1.241
C19   -1.610  1.187   0.693
C20   3.409   -0.348  0.127
O21   -4.481  -1.681  -0.124
C22   -2.634  0.975   1.602
H23   4.087   1.543   -0.597
H24   -0.607  0.047   -2.355
H25   0.292   -1.591  -0.122
H26   -2.515  -1.111  -1.638
C27   2.364   -1.248  0.274
N28   4.728   -0.698  0.667

Bonds of each atom but hydrogen, with their lengths:
C1: H6 1.091, C8 1.510, C11 1.508, H24 1.091
C2: C3 1.388, H9 1.083, C22 1.392
C3: C2 1.388, C12 1.393, O21 1.363
C5: C8 1.394, C13 1.389, H17 1.083
C8: C1 1.510, C5 1.394, C16 1.396
C11: C1 1.508, C12 1.389, C19 1.398
C12: C3 1.393, C11 1.389, H26 1.082
C13: C5 1.389, C20 1.384, H23 1.078
O14: N28 1.222
C16: C8 1.396, H25 1.081, C27 1.386
O18: N28 1.222
C19: H4 1.083, C11 1.398, C22 1.386
C20: C13 1.384, C27 1.387, N28 1.468
O21: C3 1.363, H15 0.959
C22: C2 1.392, H7 1.081, C19 1.386
C27: H10 1.078, C16 1.386, C20 1.387
N28: O14 1.222, O18 1.222, C20 1.468

Double bond: O18=N28
Aromatic bonds: C2:C3, C2:C22, C3:C12, C5:C8, C5:C13, C8:C16, C11:C12, C11:C19, C13:C20, C16:C27, C19:C22, C20:C27

SMILES: O=[N+]([O-])c1ccc(Cc2cccc(O)c2)cc1

Atoms in the order of the SMILES: O18, N28, O14, C20, C13, C5, C8, C1, C11, C19, C22, C2, C3, O21, C12, C16, C27


atom  x (Å)   y (Å)   z (Å)
C1    -1.605  -0.502  2.298
C2    0.259   -0.847  0.472
C3    -0.284  -1.080  1.869
H4    2.813   2.763   -2.722
H5    -0.617  1.458   -1.964
H6    -1.510  0.553   2.550
H7    -1.167  -2.546  0.474
C8    -0.499  -0.069  -0.519
H9    0.509   -2.992  1.033
C10   0.004   0.936   -1.246
H11   0.476   -1.087  2.640
H12   -2.351  -0.590  1.509
C13   1.849   2.261   -2.718
C14   -0.228  -2.215  0.896
H15   -1.540  -0.324  -0.677
H16   1.331   -0.723  0.412
H17   1.070   2.991   -2.923
H18   -1.987  -1.028  3.173
S19   1.633   1.557   -1.074
H20   1.845   1.485   -3.478

Bonds of each atom but hydrogen, with their lengths:
C1: C3 1.504, H6 1.089, H12 1.089, H18 1.090
C2: C3 1.517, C8 1.470, C14 1.513, H16 1.081
C3: C1 1.504, C2 1.517, H11 1.083, C14 1.496
C8: C2 1.470, C10 1.338, H15 1.083
C10: H5 1.083, C8 1.338, S19 1.752
C13: H4 1.087, H17 1.087, S19 1.801, H20 1.086
C14: C2 1.513, C3 1.496, H7 1.081, H9 1.080
S19: C10 1.752, C13 1.801

Double bond: C8=C10

SMILES: CS/C=C\[C@@H]1C[C@@H]1C

Atoms in the order of the SMILES: C13, S19, C10, C8, C2, C14, C3, C1